Conformers, computed (gas phase, atoms numbered as in the SMILES, hydrogens last, from a machine-learned potential, ±0.1 kcal/mol):

O=C(Cc1ccc(F)cc1)NCC(F)(F)F:

conformer: shape | relative energy (kcal/mol)
- 1: O1-C2-C3-C4 180°; C2-C3-C4-C5 -95°; O1-C2-N11-C12 4°; C2-N11-C12-C13 107°; N11-C12-C13-F14 60° | 0.00
- 2: O1-C2-C3-C4 -171°; C2-C3-C4-C5 -95°; O1-C2-N11-C12 5°; C2-N11-C12-C13 108°; N11-C12-C13-F14 59° | 0.01
- 3: O1-C2-C3-C4 108°; C2-C3-C4-C5 118°; O1-C2-N11-C12 -12°; C2-N11-C12-C13 -100°; N11-C12-C13-F14 -60° | 0.98
- 4: O1-C2-C3-C4 -84°; C2-C3-C4-C5 -121°; O1-C2-N11-C12 0°; C2-N11-C12-C13 -111°; N11-C12-C13-F14 -179° | 1.21

O=C(Cc1ccc(F)cc1)NCCCO:

- 1: O1-C2-C3-C4 -98°; C2-C3-C4-C5 59°; O1-C2-N11-C12 17°; C2-N11-C12-C13 85°; N11-C12-C13-C14 70°; hydrogen bond N11-H···O15 2.23 Å | 0.00
- 2: O1-C2-C3-C4 -96°; C2-C3-C4-C5 65°; O1-C2-N11-C12 12°; C2-N11-C12-C13 72°; N11-C12-C13-C14 47° | 0.67
- 3: O1-C2-C3-C4 85°; C2-C3-C4-C5 92°; O1-C2-N11-C12 -13°; C2-N11-C12-C13 -108°; N11-C12-C13-C14 -74°; hydrogen bond N11-H···O15 2.12 Å | 1.36
- 4: O1-C2-C3-C4 179°; C2-C3-C4-C5 -85°; O1-C2-N11-C12 -2°; C2-N11-C12-C13 -77°; N11-C12-C13-C14 178° | 1.54
- 5: O1-C2-C3-C4 164°; C2-C3-C4-C5 -77°; O1-C2-N11-C12 -5°; C2-N11-C12-C13 -82°; N11-C12-C13-C14 -65° | 2.66

O=C(Cc1ccc([N+](=O)[O-])cc1)NCB(O)O:

- 1: O1-C2-C3-C4 70°; C2-C3-C4-C5 115°; C6-C7-N8-O9 -1°; O1-C2-N13-C14 -6°; C2-N13-C14-B15 65°; hydrogen bond O17-H···O1 1.80 Å | 0.00
- 2: O1-C2-C3-C4 -84°; C2-C3-C4-C5 55°; C6-C7-N8-O9 180°; O1-C2-N13-C14 3°; C2-N13-C14-B15 40° | 3.34
- 3: O1-C2-C3-C4 61°; C2-C3-C4-C5 111°; C6-C7-N8-O9 -3°; O1-C2-N13-C14 5°; C2-N13-C14-B15 -69°; hydrogen bond O17-H···O1 1.85 Å | 4.03
- 4: O1-C2-C3-C4 82°; C2-C3-C4-C5 123°; C6-C7-N8-O9 179°; O1-C2-N13-C14 -5°; C2-N13-C14-B15 34° | 5.37
- 5: O1-C2-C3-C4 -57°; C2-C3-C4-C5 -72°; C6-C7-N8-O9 1°; O1-C2-N13-C14 -1°; C2-N13-C14-B15 38° | 5.84

O=C(Cc1ccccc1)NCBr:

- 1: O1-C2-C3-C4 156°; C2-C3-C4-C5 108°; O1-C2-N10-C11 -11°; C2-N10-C11-Br12 -88° | 0.00
- 2: O1-C2-C3-C4 -155°; C2-C3-C4-C5 -112°; O1-C2-N10-C11 10°; C2-N10-C11-Br12 87° | 0.03
- 3: O1-C2-C3-C4 107°; C2-C3-C4-C5 -46°; O1-C2-N10-C11 171°; C2-N10-C11-Br12 -78° | 2.01
- 4: O1-C2-C3-C4 104°; C2-C3-C4-C5 131°; O1-C2-N10-C11 -166°; C2-N10-C11-Br12 90° | 3.20
- 5: O1-C2-C3-C4 -1°; C2-C3-C4-C5 93°; O1-C2-N10-C11 -166°; C2-N10-C11-Br12 76° | 3.93

O=C(Cc1ccccc1)NCC(F)(F)F:

- 1: O1-C2-C3-C4 -175°; C2-C3-C4-C5 83°; O1-C2-N10-C11 5°; C2-N10-C11-C12 107°; N10-C11-C12-F13 -60° | 0.00
- 2: O1-C2-C3-C4 177°; C2-C3-C4-C5 -93°; O1-C2-N10-C11 5°; C2-N10-C11-C12 105°; N10-C11-C12-F13 60° | 0.01
- 3: O1-C2-C3-C4 -172°; C2-C3-C4-C5 84°; O1-C2-N10-C11 4°; C2-N10-C11-C12 109°; N10-C11-C12-F13 -61° | 0.02

O=C(Cc1ccccc1)NCCO:

- 1: O1-C2-C3-C4 176°; C2-C3-C4-C5 -87°; O1-C2-N10-C11 5°; C2-N10-C11-C12 -68°; N10-C11-C12-O13 85°; hydrogen bond O13-H···O1 1.86 Å | 0.00
- 2: O1-C2-C3-C4 -178°; C2-C3-C4-C5 -85°; O1-C2-N10-C11 5°; C2-N10-C11-C12 -66°; N10-C11-C12-O13 85°; hydrogen bond O13-H···O1 1.85 Å | 0.01
- 3: O1-C2-C3-C4 -122°; C2-C3-C4-C5 62°; O1-C2-N10-C11 15°; C2-N10-C11-C12 74°; N10-C11-C12-O13 58° | 1.37
- 4: O1-C2-C3-C4 -93°; C2-C3-C4-C5 54°; O1-C2-N10-C11 0°; C2-N10-C11-C12 64°; N10-C11-C12-O13 -86°; hydrogen bond O13-H···O1 1.87 Å | 1.50
- 5: O1-C2-C3-C4 -177°; C2-C3-C4-C5 95°; O1-C2-N10-C11 -7°; C2-N10-C11-C12 -83°; N10-C11-C12-O13 -64° | 1.60